## Cube of single atoms of B and N, B9N9, calculated

Start (Å):
N 1.52 -0.10 -0.04
B 3.07 -0.11 -0.06
N 3.31 1.36 -0.03
B 3.31 2.94 -0.03
N 2.05 3.25 0.06
B 0.39 3.26 -0.01
N -0.09 2.22 0.04
N 0.07 -0.07 2.55
B 2.20 0.05 3.23
N 3.30 0.53 3.16
B 3.26 2.05 3.19
B 2.96 3.23 3.31
B 1.31 3.20 3.28
B -0.01 3.10 3.22
N 0.05 1.47 3.25
N 3.30 0.06 1.69
B 3.30 3.19 1.65
N -0.01 3.30 1.63

Relaxed: B9N9
Energy released: 3208 kJ/mol, ±2%

Relaxed positions (Å):
N (4.77, -1.26, -1.19); B (3.80, -0.38, -0.91); N (2.73, 0.48, -0.79); B (2.05, 1.16, 0.04); N (1.37, 1.90, 1.01); B (0.09, 2.54, 0.96); N (-1.16, 3.11, 0.67); N (-1.80, 5.26, 4.53); B (4.73, -0.23, 1.31); N (4.26, 0.52, 2.35); B (3.56, 1.35, 3.02); B (2.60, 2.42, 3.72); B (1.28, 3.12, 3.71); B (-0.18, 3.71, 3.22); N (-1.12, 4.60, 3.96); N (4.92, -0.83, 0.21); B (1.94, 2.15, 2.31); N (-0.54, 3.31, 1.95)

Heated to 2200 K, 1.5 ps at each temperature: B9N7 and N2

---

## House of single atoms of Br and K, K4Br12

Start (Å):
Br -6.36 -0.00 -0.01
Br -3.33 -0.01 -0.06
Br -0.39 -0.03 -0.07
Br 2.54 -0.02 -0.03
K 5.55 0.07 -0.17
Br 6.24 2.24 0.04
Br 6.13 5.19 -0.04
Br 6.42 8.12 -0.00
Br 4.43 10.28 -0.10
K 2.30 12.29 0.00
Br 0.28 14.44 0.00
K -1.79 13.05 -0.03
Br -3.85 10.92 -0.02
Br -5.96 8.89 -0.01
K -6.44 5.93 -0.06
Br -6.29 2.99 0.03

Relaxed: K4Br12
Energy released: 180 kcal/mol, ±2%

Heated to 2200 K, 1.5 ps at each temperature: K4Br7, 2 Br2 and Br

---

## Ladder of single atoms of H, O and Si, Si6H4O6

Start (Å):
Si -0.06 -0.08 0.02
O -0.05 1.19 -0.06
Si 0.06 3.55 0.06
O -0.04 4.85 -0.01
H 0.01 6.04 0.09
Si -0.11 7.26 0.03
O 2.60 0.03 0.05
H 2.52 1.16 -0.10
Si 2.52 2.47 0.09
O 2.63 3.55 0.06
H 2.57 4.85 0.03
Si 2.55 6.09 -0.02
O 2.52 7.38 -0.05
H 1.30 1.36 -0.01
Si 1.30 3.80 0.06
O 1.29 6.16 -0.01

Relaxed: Si6H4O6
Energy released: 2111 kcal/mol, ±2%

---

## Pair of linked rings of single atoms of H and Li, H12Li12

Start (Å):
H 3.07 0.00 -0.06
Li 2.46 1.41 -0.05
H 1.48 2.62 -0.12
Li 0.10 3.05 -0.04
H -1.51 2.59 0.02
Li -2.56 1.48 -0.05
H -2.90 0.07 -0.12
Li -2.52 -1.51 0.01
H -1.53 -2.63 -0.09
Li -0.05 -2.89 -0.09
H 1.49 -2.52 0.03
Li 2.58 -1.52 0.00
H 6.19 0.02 -0.00
Li 5.72 -0.02 1.58
H 4.48 0.08 2.59
Li 3.10 0.05 2.96
H 1.54 0.06 2.58
Li 0.54 0.06 1.50
H 0.14 -0.03 -0.01
Li 0.56 -0.02 -1.39
H 1.51 0.03 -2.63
Li 3.21 0.02 -2.97
H 4.55 0.02 -2.48
Li 5.58 0.08 -1.51

Relaxed: H11Li12 and H
Energy released: 366 kJ/mol, ±2%

Heated to 2200 K, 1.5 ps at each temperature: H4Li5, H4Li3, H2Li2 and 2 HLi

---

## Spiral of single atoms of Be, Be29

Start (Å):
Be -0.43 0.96 -0.05
Be -1.65 -0.03 -0.03
Be -1.32 -1.77 0.07
Be 0.15 -2.45 0.01
Be 1.85 -2.18 0.10
Be 3.00 -0.88 0.12
Be 3.33 0.72 -0.04
Be 2.83 2.27 -0.02
Be 1.71 3.48 0.07
Be 0.04 4.16 0.09
Be -1.61 3.98 0.01
Be -3.12 3.24 0.07
Be -4.26 1.93 -0.05
Be -4.91 0.50 0.04
Be -5.02 -1.33 -0.04
Be -4.38 -3.09 -0.01
Be -3.38 -4.30 0.01
Be -1.88 -5.19 0.05
Be -0.26 -5.67 -0.02
Be 1.51 -5.86 0.05
Be 3.08 -5.22 -0.05
Be 4.63 -4.24 0.01
Be 5.72 -2.94 -0.01
Be 6.45 -1.44 0.01
Be 6.59 0.18 -0.02
Be 6.55 1.90 0.11
Be 5.91 3.62 -0.00
Be 4.95 4.90 0.08
Be 3.69 6.29 -0.03

Relaxed: Be29
Energy released: 36.9 eV, ±2%

Relaxed positions (Å):
Be (1.56, 3.51, -0.04); Be (0.18, 1.82, -0.12); Be (2.18, 1.58, -0.10); Be (2.55, -0.47, -0.10); Be (2.98, -2.50, -0.09); Be (4.53, -1.07, -0.27); Be (4.12, 0.99, -0.01); Be (3.59, 3.09, 0.11); Be (2.90, 5.05, 0.12); Be (0.79, 5.42, 0.01); Be (-0.50, 3.73, -0.09); Be (-2.03, 2.11, -0.12); Be (-3.80, 0.97, -0.13); Be (-5.26, -0.57, -0.13); Be (-6.20, -2.47, -0.11); Be (-6.36, -4.59, -0.07); Be (-5.55, -6.55, -0.02); Be (-3.88, -7.85, 0.05); Be (-1.78, -8.20, 0.12); Be (0.26, -7.63, 0.18); Be (1.96, -6.36, 0.21); Be (3.19, -4.65, 0.18); Be (4.83, -3.17, 0.14); Be (6.35, -1.71, 0.20); Be (6.05, 0.36, 0.06); Be (5.59, 2.51, 0.14); Be (5.02, 4.61, 0.17); Be (4.28, 6.59, 0.14); Be (2.20, 6.99, 0.08)

---

## Stick-man of single atoms of Si, Si20

Start (Å):
Si 2.27 0.01 -0.05
Si 1.02 2.00 -0.05
Si -1.24 2.04 -0.12
Si -2.31 -0.07 -0.01
Si -1.16 -2.13 -0.02
Si 1.18 -2.01 -0.05
Si -0.02 -4.75 0.17
Si -0.05 -6.97 -0.04
Si 0.03 -9.12 0.11
Si -5.46 -3.92 -0.01
Si -3.10 -4.28 0.04
Si 1.35 -3.70 -0.03
Si 3.36 -2.27 0.04
Si 5.30 -1.13 0.10
Si -3.90 -15.28 -0.02
Si -2.83 -13.66 -0.02
Si -1.60 -11.86 -0.08
Si 1.66 -11.77 -0.09
Si 2.78 -13.70 0.12
Si 3.97 -15.50 -0.10

Relaxed: Si20
Energy released: 30.4 eV, ±2%